**Electron affinities of radicals, calculated (gas phase, 298.15 K, from a machine-learned potential, ±0.4 kcal/mol)**

radical                 anion                    electron affinity (kcal/mol)
[CH2]C(=O)NCC(N)=S      [CH2-]C(=O)NCC(N)=S      52.5
CC(=O)[N]CC(N)=S        CC(=O)[N-]CC(N)=S        78.8
CC(=O)NCC([NH])=S       CC(=O)NCC([NH-])=S       71.7
[CH2]C(=O)OCC(N)=S      [CH2-]C(=O)OCC(N)=S      59.4
CC(=O)OCC([NH])=S       CC(=O)OCC([NH-])=S       71.8
CCCC([NH])=S            CCCC([NH-])=S            64.0
CN(C)CC([NH])=S         CN(C)CC([NH-])=S         61.6
N#C[CH]C(N)=S           N#C[CH-]C(N)=S           68.2
N#CCC([NH])=S           N#CCC([NH-])=S           76.2
[NH]C(=S)CC1CC1         [NH-]C(=S)CC1CC1         63.6
[NH]C(=S)CC1CCC1        [NH-]C(=S)CC1CCC1        64.9
[NH]C(=S)CO             [NH-]C(=S)CO             73.3
[NH]C(=S)COC(F)(F)F     [NH-]C(=S)COC(F)(F)F     76.6
[NH]C(=S)C[N+](=O)[O-]  [NH-]C(=S)C[N+](=O)[O-]  77.0
[NH]C(=S)C[SiH3]        [NH-]C(=S)C[SiH3]        68.1
[NH]C(=S)Cc1ccco1       [NH-]C(=S)Cc1ccco1       67.8